Computed positions (Å), relaxed molecules. Atoms in no particular order

atom x y z
H1 1.85 -1.49 -1.37
N2 -1.44 -0.70 -2.12
C3 0.23 1.54 -0.93
C4 0.50 0.35 1.25
H5 1.18 0.71 2.03
H6 0.37 -0.66 3.85
H7 -1.90 0.00 -1.55
O8 -1.19 0.55 3.06
C9 0.08 1.51 0.40
H10 1.59 -1.56 1.01
C11 -0.59 -0.72 3.34
H12 -1.46 -0.64 1.33
H13 -1.19 -1.45 -1.50
C14 -0.25 -0.13 -2.72
C15 1.34 -0.68 -0.87
H16 -0.10 2.42 -1.48
H17 -0.55 0.68 -3.39
C18 -0.69 -0.23 1.97
H19 -0.36 2.35 0.92
C20 1.20 -0.72 0.46
H21 -1.27 -1.48 3.70
H22 0.22 -0.90 -3.34
C23 0.81 0.42 -1.73
H24 1.62 0.81 -2.35

SMILES: NC[C@@H]1C=C[C@H]([C@H]2CO2)C=C1

---

atom x y z
H1 3.13 -0.73 0.89
H2 -2.45 1.70 -0.10
C3 -2.35 0.89 -0.83
H4 2.35 1.63 0.24
C5 2.42 0.96 -1.73
H6 -1.39 1.01 -1.34
H7 -3.14 0.99 -1.56
N8 -1.41 -0.77 2.13
H9 -2.38 -0.76 2.41
H10 2.25 -1.36 -0.51
H11 2.40 0.12 -2.42
H12 1.00 -1.66 1.64
H13 -2.32 -1.26 -0.87
O14 -0.11 -0.61 0.27
C15 2.25 -0.57 0.24
H16 -3.37 -0.59 0.37
C17 -1.31 -0.63 0.87
C18 -2.41 -0.46 -0.13
C19 1.03 -0.70 1.12
H20 2.48 1.95 -2.15
H21 0.98 0.09 1.87
C22 2.35 0.77 -0.41

SMILES: C=CCCOC(=N)CC